**Electron affinities of radicals (calculated, gas phase, 298.15 K, from a machine-learned potential, ±2 kJ/mol)**

radical	anion	electron affinity (kJ/mol)
COC(=O)c1cccnc1[NH]	COC(=O)c1cccnc1[NH-]	240.6